Conformers, computed (isolated molecules, atoms numbered as in the SMILES, hydrogens last, ±0.1 kcal/mol)

C=C[C@H]1N[C@H]1CC(C)=O

| conformer | shape | energy above the lowest (kcal/mol) |
| --- | --- | --- |
| 1 | C1-C2-C3-N4 8°; N4-C5-C6-C7 155°; C5-C6-C7-C8 -172° | 0.00 |
| 2 | C1-C2-C3-N4 9°; N4-C5-C6-C7 151°; C5-C6-C7-C8 -178° | 0.00 |
| 3 | C1-C2-C3-N4 152°; N4-C5-C6-C7 -91°; C5-C6-C7-C8 166° | 0.46 |
| 4 | C1-C2-C3-N4 152°; N4-C5-C6-C7 -81°; C5-C6-C7-C8 89° | 0.56 |
| 5 | C1-C2-C3-N4 -154°; N4-C5-C6-C7 151°; C5-C6-C7-C8 -169° | 1.46 |

C=C[C@H]1N[C@@H]1CC(C)=O

| conformer | shape | energy above the lowest (kcal/mol) |
| --- | --- | --- |
| 1 | C1-C2-C3-N4 8°; N4-C5-C6-C7 80°; C5-C6-C7-C8 -88° | 0.00 |
| 2 | C1-C2-C3-N4 15°; N4-C5-C6-C7 -154°; C5-C6-C7-C8 180° | 0.23 |
| 3 | C1-C2-C3-N4 -105°; N4-C5-C6-C7 -162°; C5-C6-C7-C8 176° | 0.50 |
| 4 | C1-C2-C3-N4 -93°; N4-C5-C6-C7 80°; C5-C6-C7-C8 -89° | 0.57 |
| 5 | C1-C2-C3-N4 -96°; N4-C5-C6-C7 85°; C5-C6-C7-C8 -161° | 0.70 |

C=C[C@H]1N[C@H]1CCl

| conformer | shape | energy above the lowest (kcal/mol) |
| --- | --- | --- |
| 1 | C1-C2-C3-N4 10°; N4-C5-C6-Cl7 157° | 0.00 |
| 2 | C1-C2-C3-N4 153°; N4-C5-C6-Cl7 -86° | 1.04 |
| 3 | C1-C2-C3-N4 14°; N4-C5-C6-Cl7 158° | 1.95 |
| 4 | C1-C2-C3-N4 11°; N4-C5-C6-Cl7 -70° | 2.42 |
| 5 | C1-C2-C3-N4 -123°; N4-C5-C6-Cl7 168° | 3.72 |

C=C[C@H]1N[C@H]1CO

| conformer | shape | energy above the lowest (kcal/mol) |
| --- | --- | --- |
| 1 | C1-C2-C3-N4 145°; N4-C5-C6-O7 19°; C5-C6-O7-H16 -29°; hydrogen bond O7-H···N4 2.08 Å | 0.00 |
| 2 | C1-C2-C3-N4 10°; N4-C5-C6-O7 -70°; C5-C6-O7-H16 57° | 0.41 |
| 3 | C1-C2-C3-N4 157°; N4-C5-C6-O7 149°; C5-C6-O7-H16 -61° | 1.05 |
| 4 | C1-C2-C3-N4 24°; N4-C5-C6-O7 22°; C5-C6-O7-H16 -26°; hydrogen bond O7-H···N4 2.11 Å | 2.33 |
| 5 | C1-C2-C3-N4 -123°; N4-C5-C6-O7 162°; C5-C6-O7-H16 173° | 3.47 |